**Reaction energies, calculated (gas phase, 298.15 K, ±3 kJ/mol)**

| reaction | type | reaction enthalpy (kJ/mol) | Gibbs energy of reaction (kJ/mol) | log10 K |
| --- | --- | --- | --- | --- |
| c1cnoc1 + chlorine (ClCl) = Clc1cnoc1 + hydrogen chloride (Cl) | chlorination of the aromatic ring | -100.0 | -98.5 | 17.3 |
| C#Cc1cncs1 + methane (C) = acetylene (C#C) + Cc1cncs1 | exchange of groups with methane | 28.0 | 26.9 | -4.7 |
| C=C(C)c1cncs1 + chlorine (ClCl) = C=C(CCl)c1cncs1 + hydrogen chloride (Cl) | chlorination of a saturated carbon | -108.7 | -106.1 | 18.6 |
| C=CCc1cncs1 + 1,3-butadiene (C=CC=C) = C1=CCC(Cc2cncs2)CC1 | Diels-Alder reaction with 1,3-butadiene | -170.7 | -107.9 | 18.9 |
| C=Cc1cncs1 + nitric acid (O[N+](=O)[O-]) = C=Cc1cnc([N+](=O)[O-])s1 + water (O) | nitration of the aromatic ring with nitric acid | -99.4 | -94.5 | 16.6 |
| CC(=O)Oc1cncs1 + chlorine (ClCl) = O=C(CCl)Oc1cncs1 + hydrogen chloride (Cl) | chlorination of a saturated carbon | -92.3 | -88.6 | 15.5 |
| CCc1cncs1 + methane (C) = ethane (CC) + Cc1cncs1 | exchange of groups with methane | 11.1 | 7.6 | -1.3 |
| CN(C)c1cncs1 + nitric acid (O[N+](=O)[O-]) = CN(C)c1scnc1[N+](=O)[O-] + water (O) | nitration of the aromatic ring with nitric acid | -104.1 | -97.5 | 17.1 |
| COC(=O)c1cncs1 + methane (C) = methyl formate (COC=O) + Cc1cncs1 | exchange of groups with methane | 34.1 | 24.8 | -4.3 |
| CS(=O)(=O)c1cncs1 + nitric acid (O[N+](=O)[O-]) = CS(=O)(=O)c1scnc1[N+](=O)[O-] + water (O) | nitration of the aromatic ring with nitric acid | -88.8 | -81.5 | 14.3 |
| Cc1cncs1 + nitric acid (O[N+](=O)[O-]) = Cc1scnc1[N+](=O)[O-] + water (O) | nitration of the aromatic ring with nitric acid | -110.5 | -104.1 | 18.2 |
| Clc1ccc(-c2cncs2)cc1 + chlorine (ClCl) = Clc1ccc(-c2cncs2)cc1Cl + hydrogen chloride (Cl) | chlorination of the aromatic ring | -112.7 | -109.9 | 19.3 |